Calculated vibrations of N#CCC(=O)OCO, C4H5NO3 (isolated molecules, harmonic)

Harmonic vibrations (cm^-1): 33, 103, 117, 169, 284, 339, 355, 428, 529, 554, 617, 738, 904, 940, 961, 1013, 1075, 1143, 1222, 1238, 1310, 1382, 1424, 1453, 1461, 1523, 1803, 2315, 3077, 3083, 3125, 3186, 3808
Zero-point energy: 249.5 kJ/mol
Entropy at 298.15 K (vibrations below 60 cm^-1 counted as 60): 373.2 J/(mol K)
Rotational constants (GHz): 6.724, 1.033, 0.944